Conformers (computed, gas phase, atoms numbered as in the SMILES, hydrogens last, from a machine-learned potential, ±0.004 eV):

c1ccc2nc(NCc3nnc[nH]3)ccc2c1:

conformer: shape | energy above the lowest (eV)
1: N5-C6-N7-C8 4°; C6-N7-C8-C9 74°; N7-C8-C9-N10 113°; hydrogen bond N13-H···N5 2.16 Å | 0.000
2: N5-C6-N7-C8 -160°; C6-N7-C8-C9 -81°; N7-C8-C9-N10 152° | 0.200

CC#CCCC#N:

conformer: shape; energy above the lowest (eV)
1: C3-C4-C5-C6 -180°; 0.000
2: C3-C4-C5-C6 63°; 0.021